**Electron affinities of radicals (calculated, gas phase, 298.15 K, ±0.02 eV)**

radical: anion, electron affinity (eV)
- CC(C)C([NH])C(=O)OCN(C)C: CC(C)C([NH-])C(=O)OCN(C)C, 1.330